Conformers, calculated (isolated molecules, atoms numbered as in the SMILES, hydrogens last, ±0.1 kcal/mol):

C[C@@H]1CSC[C@@H]2SC[C@@H]3C[C@H](C#N)CCC[C@@]312

{"conformer": "1", "shape": "C1 on C2 axial; S7 on C6 axial; C16 on C17 axial; C9 on C17 equatorial", "energy_above_the_lowest_kcal_per_mol": 0.00}
{"conformer": "2", "shape": "C1 on C2 axial; S7 on C6 axial; C16 on C17 axial; C9 on C17 equatorial", "energy_above_the_lowest_kcal_per_mol": 0.00}
{"conformer": "3", "shape": "differs in other angles", "energy_above_the_lowest_kcal_per_mol": 1.62}
{"conformer": "4", "shape": "differs in other angles", "energy_above_the_lowest_kcal_per_mol": 3.62}
{"conformer": "5", "shape": "differs in other angles", "energy_above_the_lowest_kcal_per_mol": 3.94}

C[C@@H]1CSC[C@H]2SC[C@@H]3C[C@@H](C#N)CCC[C@]312

{"conformer": "1", "shape": "C1 on C2 axial; S7 on C6 equatorial; C16 on C17 equatorial; C9 on C17 axial", "energy_above_the_lowest_kcal_per_mol": 0.00}
{"conformer": "2", "shape": "differs in other angles", "energy_above_the_lowest_kcal_per_mol": 0.52}
{"conformer": "3", "shape": "C1 on C2 equatorial; S7 on C6 axial; C16 on C17 axial; C9 on C17 equatorial", "energy_above_the_lowest_kcal_per_mol": 2.39}
{"conformer": "4", "shape": "differs in other angles", "energy_above_the_lowest_kcal_per_mol": 3.65}
{"conformer": "5", "shape": "differs in other angles", "energy_above_the_lowest_kcal_per_mol": 3.83}

O=C(N[C@@H]1CCC[C@@H]2CNC[C@H]21)c1cc2nncnc2cn1

{"conformer": "1", "shape": "O1-C2-N3-C4 2°; C2-N3-C4-C5 -147°; O1-C2-C13-C14 0°; N3 on C4 equatorial; C9 on C8 equatorial; C11 on C12 equatorial", "energy_above_the_lowest_kcal_per_mol": 0.00}
{"conformer": "2", "shape": "O1-C2-N3-C4 -2°; C2-N3-C4-C5 -86°; O1-C2-C13-C14 -1°; N3 on C4 equatorial; C9 on C8 equatorial; C11 on C12 equatorial", "energy_above_the_lowest_kcal_per_mol": 0.21}
{"conformer": "3", "shape": "O1-C2-N3-C4 1°; C2-N3-C4-C5 -141°; O1-C2-C13-C14 1°; N3 on C4 equatorial; C9 on C8 equatorial; C11 on C12 equatorial", "energy_above_the_lowest_kcal_per_mol": 0.31}
{"conformer": "4", "shape": "O1-C2-N3-C4 -1°; C2-N3-C4-C5 66°; O1-C2-C13-C14 0°; N3 on C4 equatorial; C9 on C8 equatorial; C11 on C12 equatorial", "energy_above_the_lowest_kcal_per_mol": 1.14}

O=C(N[C@@H]1CCC[C@H]2CNC[C@@H]21)c1cc2nncnc2cn1

{"conformer": "1", "shape": "O1-C2-N3-C4 0°; C2-N3-C4-C5 -141°; O1-C2-C13-C14 1°; N3 on C4 axial; C9 on C8 equatorial; C11 on C12 equatorial", "energy_above_the_lowest_kcal_per_mol": 0.00}
{"conformer": "2", "shape": "O1-C2-N3-C4 -2°; C2-N3-C4-C5 -86°; O1-C2-C13-C14 -2°; N3 on C4 axial; C9 on C8 equatorial; C11 on C12 equatorial", "energy_above_the_lowest_kcal_per_mol": 0.24}
{"conformer": "3", "shape": "O1-C2-N3-C4 0°; C2-N3-C4-C5 -151°; O1-C2-C13-C14 0°", "energy_above_the_lowest_kcal_per_mol": 5.51}
{"conformer": "4", "shape": "O1-C2-N3-C4 -2°; C2-N3-C4-C5 50°; O1-C2-C13-C14 -1°; N3 on C4 axial; C9 on C8 equatorial; C11 on C12 equatorial; hydrogen bond N3-H···N22 2.11 Å", "energy_above_the_lowest_kcal_per_mol": 5.55}

O=Cc1cc2cccc(F)c2[nH]1

{"conformer": "1", "shape": "O1-C2-C3-C4 -180°", "energy_above_the_lowest_kcal_per_mol": 0.00}
{"conformer": "2", "shape": "O1-C2-C3-C4 0°", "energy_above_the_lowest_kcal_per_mol": 3.85}

CNC(F)(F)c1cccc2n[nH]cc12

{"conformer": "1", "shape": "C1-N2-C3-F4 65°; N2-C3-C6-C7 127°", "energy_above_the_lowest_kcal_per_mol": 0.00}
{"conformer": "2", "shape": "C1-N2-C3-F4 66°; N2-C3-C6-C7 122°", "energy_above_the_lowest_kcal_per_mol": 0.31}
{"conformer": "3", "shape": "C1-N2-C3-F4 -56°; N2-C3-C6-C7 32°", "energy_above_the_lowest_kcal_per_mol": 1.00}
{"conformer": "4", "shape": "C1-N2-C3-F4 -67°; N2-C3-C6-C7 91°", "energy_above_the_lowest_kcal_per_mol": 1.41}
{"conformer": "5", "shape": "C1-N2-C3-F4 179°; N2-C3-C6-C7 99°", "energy_above_the_lowest_kcal_per_mol": 3.40}